## Geometry, calculated (gas phase, Å, at the energy minimum)

34
C14H14F2N2OS
H -0.8251 4.6242 2.1183
H -0.2416 0.5987 -4.5653
C -0.1545 1.1344 1.3071
F 1.4272 -4.8340 2.5446
H -0.7450 -4.1954 0.7201
C -0.0039 0.3814 0.1114
H -0.6383 -0.6845 -2.3475
H -0.6236 4.2007 -0.1222
F -0.4493 -3.9997 3.2291
H -0.2347 3.0819 -4.3411
C -0.0332 0.2182 -2.4419
H 1.1588 2.3905 -3.4863
S -0.5868 3.4516 2.7119
H 0.7822 -4.5335 0.2223
C -0.3076 2.3738 -1.1941
H 0.9938 -0.1129 -2.6223
C 0.1602 -0.8898 2.6154
C -0.1063 1.0139 -1.1654
C -0.4601 3.1377 -0.0131
H 0.1588 -1.3648 3.5843
N 0.6754 -3.0113 1.4681
O -0.3918 3.1056 -2.3403
C 0.7749 -3.6604 2.7066
C 0.2577 -1.0024 0.2090
H -0.2247 1.0121 3.4609
H -1.6117 1.1356 -3.5942
C 0.0657 2.4421 -3.5160
C 0.3541 -1.6335 1.4305
H 1.3013 -3.0553 3.4360
C -0.5239 1.0542 -3.6163
C -0.3964 2.5381 1.2135
N 0.1330 -3.7843 0.4167
C -0.0747 0.4613 2.5422
H 0.3902 -1.5944 -0.6820
SMILES: NN(c1ccc2c(S)cc3c(c2c1)CCCO3)C(F)F